# Electron affinities of radicals, calculated (gas phase, 298.15 K, ±0.5 kcal/mol)

radical	anion	electron affinity (kcal/mol)
O=C1OC(C(F)(F)F)C[C]1S	O=C1OC(C(F)(F)F)C[C-]1S	50.7
O=C1OC(C(F)(F)F)CC1[S]	O=C1OC(C(F)(F)F)CC1[S-]	71.1